**Bond dissociation enthalpy by substituent, calculated (isolated molecules, 298.15 K, ±0.5 kcal/mol)**

| substituent | molecule | product | bond dissociation enthalpy (kcal/mol) |
| --- | --- | --- | --- |
| H | NCCc1ccco1 | [NH]CCc1ccco1 + [H] | 100.6 |
| benzyl | NC(Cc1ccccc1)Cc1ccco1 | [NH]C(Cc1ccccc1)Cc1ccco1 + [H] | 100.7 |
| cyanomethyl | N#CCC(N)Cc1ccco1 | N#CCC([NH])Cc1ccco1 + [H] | 101.6 |
| 4-pyridyl | NC(Cc1ccco1)c1ccncc1 | [NH]C(Cc1ccco1)c1ccncc1 + [H] | 101.8 |
| hydroxy | NC(O)Cc1ccco1 | [NH]C(O)Cc1ccco1 + [H] | 102.2 |
| dimethylamino | CN(C)C(N)Cc1ccco1 | CN(C)C([NH])Cc1ccco1 + [H] | 102.9 |

| substituent | molecule | product | bond dissociation enthalpy (kcal/mol) |
| --- | --- | --- | --- |
| methyl | CCC(O)COOC | CCC([O])COOC + [H] | 107.4 |
| methoxy | COCC(O)COOC | COCC([O])COOC + [H] | 107.8 |
| hydroxymethyl | COOCC(O)CCO | COOCC([O])CCO + [H] | 107.8 |
| hydroxy | COOCC(O)CO | COOCC([O])CO + [H] | 108.1 |
| cyano | COOCC(O)CC#N | COOCC([O])CC#N + [H] | 108.1 |
| bromo | COOCC(O)CBr | COOCC([O])CBr + [H] | 108.2 |
| H | COOCC(C)O | COOCC(C)[O] + [H] | 108.3 |
| carboxy | COOCC(O)CC(=O)O | COOCC([O])CC(=O)O + [H] | 108.6 |